Geometry and vibrations, calculated (gas phase, Å, at the energy minimum)

CC(=O)Cc1ccc(CC(C)=O)[nH]1, C10H13NO2

Vibrational wavenumbers, cm⁻¹: 18, 24, 33, 58, 87, 91, 150, 156, 214, 227, 312, 360, 385, 387, 499, 516, 550, 555, 587, 629, 674, 703, 755, 782, 809, 820, 845, 905, 915, 994, 1004, 1013, 1031, 1049, 1050, 1055, 1154, 1155, 1201, 1255, 1257, 1286, 1291, 1320, 1327, 1395, 1396, 1457, 1466, 1469, 1474, 1479, 1485, 1485, 1486, 1549, 1635, 1769, 1772, 3041, 3041, 3054, 3056, 3111, 3111, 3121, 3122, 3166, 3167, 3242, 3256, 3620
Zero-point energy: 134.3 kcal/mol
Entropy at 298.15 K (vibrations below 60 cm^-1 counted as 60): 488.6 J/(mol K)
Rotational constants (GHz): 1.484, 0.444, 0.379

26
C10H13NO2
H 1.203 -3.223 -1.815
H -1.154 4.075 1.895
H -1.528 -1.175 2.324
C -1.067 0.122 0.629
H -2.949 0.876 1.227
H 0.893 -2.284 1.747
C -1.706 3.141 1.911
C 1.834 -2.651 -2.497
O 1.622 -0.294 -2.796
H 2.837 -3.078 -2.445
H 2.771 -1.777 -0.158
O -1.197 3.035 -0.418
H -1.285 2.462 2.653
C -2.206 1.073 0.456
C 1.882 -1.217 -2.055
H 0.135 0.816 -0.968
H 2.811 -0.044 -0.546
H -2.665 0.956 -0.526
H -2.743 3.330 2.193
C -1.672 2.493 0.556
C -0.851 -0.886 1.538
C 0.413 -1.467 1.236
C 2.210 -0.953 -0.594
N 0.023 0.175 -0.198
H 1.455 -2.720 -3.511
C 0.932 -0.785 0.161

NCCSCBr, C3H8BrNS

Vibrational wavenumbers, cm⁻¹: 29, 84, 156, 206, 260, 279, 344, 467, 582, 668, 760, 799, 852, 866, 942, 1043, 1122, 1141, 1161, 1208, 1225, 1316, 1342, 1427, 1443, 1456, 1521, 1653, 2980, 3060, 3071, 3108, 3125, 3183, 3504, 3594
Zero-point energy: 71.4 kcal/mol
Entropy at 298.15 K (vibrations below 60 cm^-1 counted as 60): 380.2 J/(mol K)
Rotational constants (GHz): 4.037, 0.780, 0.723

14
C3H8BrNS
H 0.026 1.822 1.059
C 0.344 -0.182 1.205
H -0.007 1.278 2.594
H -0.692 -0.527 1.096
H 0.824 -0.854 1.918
H 2.099 0.015 -0.013
Br -0.987 -1.911 -2.490
H 1.066 -1.350 -0.471
C 1.067 -0.318 -0.121
C -1.153 -0.110 -1.738
S 0.391 0.716 -1.443
H -1.741 -0.233 -0.835
N 0.466 1.180 1.707
H -1.704 0.472 -2.469